Calculated tautomeric equilibria (gas phase, 298.15 K, ±0.6 kcal/mol)

tautomer A	tautomer B	ΔH (A to B) (kcal/mol)	ΔG (A to B) (kcal/mol)	B at equilibrium (%)
Nc1ccc(CC(=O)C(=O)CCCO)cc1	N=C1C=CC(C=C(O)C(=O)CCCO)=CC1	26.9	26.5	<1
Nc1ccc(CC(=O)C(=O)CCCO)cc1	N=C1C=CC(=CC(=O)C(=O)CCCO)CC1	24.9	25.6	<1
Nc1ccc(CC(=O)C(=O)CCCO)cc1	Nc1ccc(C=C(O)C(O)C=CCO)cc1	20.0	21.4	<1
Nc1ccc(CC(=O)C(=O)CCCO)cc1	N=C1C=CC(CC(=O)C(O)=CCCO)=CC1	30.7	31.3	<1
Nc1ccc(CC(=O)C(=O)CF)cc1	N=C1C=CC(C=C(O)C(=O)CF)=CC1	26.4	26.6	<1
Nc1ccc(CC(=O)C(=O)CF)cc1	Nc1ccc(C=C(O)C(=O)CF)cc1	-1.7	-1.2	88
Nc1ccc(CC(=O)C(=O)CF)cc1	Nc1ccc(C=C(O)C(O)=CF)cc1	10.5	11.1	<1
Nc1ccc(CC(=O)C(=O)CF)cc1	N=C1C=CC(=CC(O)=C(O)CF)C=C1	27.5	28.1	<1
O=C(CC1CCC1)C(=O)C[N+](=O)[O-]	O=C(C[N+](=O)[O-])C(O)C=C1CCC1	9.3	9.5	<1
O=C(CC1CCC1)C(=O)C[N+](=O)[O-]	O=C(C=C1CCC1)C(O)=C[NH+]([O-])O	28.2	28.2	<1
O=C(CC1CCC1)C(=O)C[N+](=O)[O-]	O=C(C=C1CCC1)C(=O)C[NH+]([O-])O	24.0	24.2	<1
O=C(CC1CCC1)C(=O)C[N+](=O)[O-]	O=C(C[N+](=O)[O-])C(O)=CC1CCC1	2.6	2.8	<1
O=C(CCCO)C(=O)Cc1ccco1	OCCC=C(O)C(O)=Cc1ccco1	11.7	11.1	<1
O=C(CCCO)C(=O)Cc1ccco1	O=C(C=CCO)C(O)Cc1ccco1	10.8	10.7	<1
O=C(CCCO)C(=O)Cc1ccco1	O=C(Cc1ccco1)C(O)=CCCO	5.0	4.4	<1
O=C(CCCO)C(=O)Cc1ccco1	O=C(CCCO)C(O)=Cc1ccco1	-1.5	-1.6	93
O=C(CCl)C(=O)CC(F)F	OC(=CCl)C(O)=CC(F)F	10.2	11.2	<1
O=C(CCl)C(=O)CC(F)F	O=C(CCl)C(O)=CC(F)F	3.5	3.9	<1
O=C(CCl)C(=O)CC(F)F	O=C(CC(F)F)C(O)=CCl	0.6	1.3	9
O=C(CCl)C(=O)Cc1ccncc1	OC(=CCl)C(O)=Cc1ccncc1	8.1	8.8	<1
O=C(CCl)C(=O)Cc1ccncc1	O=C(Cc1ccncc1)C(O)=CCl	1.4	2.1	3
O=C(CCl)C(=O)Cc1ccncc1	O=C(CCl)C(O)=Cc1ccncc1	-1.0	-0.4	65
O=C(CCl)C(=O)Cc1ccncc1	O=C(C=C1C=CNC=C1)C(=O)CCl	7.1	7.3	<1
O=C(CF)C(=O)CCc1ccccc1	O=C(CF)C(O)C=Cc1ccccc1	6.8	6.7	<1
O=C(CF)C(=O)CCc1ccccc1	OC(=CF)C(O)=CCc1ccccc1	12.9	13.3	<1
O=C(CF)C(=O)CCc1ccccc1	OC(=CF)C(O)C=Cc1ccccc1	17.8	17.8	<1
O=C(CF)C(=O)CCc1ccccc1	O=C(CF)C(O)=CCc1ccccc1	2.4	2.5	1
O=C(COc1ccccc1)C(=O)COC(F)(F)F	O=C(COC(F)(F)F)C(O)=COc1ccccc1	-0.8	-0.5	69
O=C(COc1ccccc1)C(=O)COC(F)(F)F	OC(=COc1ccccc1)C(O)=COC(F)(F)F	6.6	6.8	<1
O=C(COc1ccccc1)C(=O)COC(F)(F)F	O=C(COc1ccccc1)C(O)=COC(F)(F)F	-0.9	-0.1	54